**Geometry of CC(=O)O/N=C\Cl, C3H4ClNO2, calculated (gas phase, Å, at the energy minimum)**

Rotational constants (GHz): 5.535, 1.122, 0.938

11
C3H4ClNO2
C 0.692 0.786 -0.076
C 1.899 0.235 0.618
H 2.241 -0.661 0.104
C -2.374 -0.638 -0.626
Cl -2.265 -2.185 0.106
H 1.643 -0.044 1.638
H 2.679 0.988 0.619
H -3.319 -0.403 -1.090
N -1.466 0.246 -0.674
O 0.571 1.857 -0.579
O -0.300 -0.179 -0.042